Reaction energies (computed, gas phase, 298.15 K, ±3 kJ/mol)

reaction: heat of reaction (kJ/mol)
OCCC=Cc1cccc(Cl)c1 -> C=CC=Cc1cccc(Cl)c1 + water (O): 20
OCCC=Cc1cccc(Cl)c1 + nitric acid (O[N+](=O)[O-]) -> O=[N+]([O-])c1ccc(Cl)cc1C=CCCO + water (O): -112
OCCC=Cc1cccc(Cl)c1 + hydrogen ([H][H]) -> OCCCCc1cccc(Cl)c1: -105
OCCC=Cc1cccc(Cl)c1 + hydrogen bromide (Br) -> OCCC(Br)Cc1cccc(Cl)c1: -63
OCCC=Cc1cccc(O)c1 -> C=CC=Cc1cccc(O)c1 + water (O): 21
OCCC=Cc1cccc(O)c1 + chlorine (ClCl) -> OCCC=Cc1cccc(O)c1Cl + hydrogen chloride (Cl): -125
OCCC=Cc1cccc(O)c1 -> O=CCC=Cc1cccc(O)c1 + hydrogen ([H][H]): 76
OCCC=Cc1cccc(O)c1 + 1,3-butadiene (C=CC=C) -> OCCC1CC=CCC1c1cccc(O)c1: -151
OCc1cccc(C=CCBr)c1 + hydrogen chloride (Cl) -> OCc1cccc(CC(Cl)CBr)c1: -56
OCc1cccc(C=CCBr)c1 + chlorine (ClCl) -> OC(Cl)c1cccc(C=CCBr)c1 + hydrogen chloride (Cl): -138
OCc1cccc(C=CCBr)c1 + bromine (BrBr) -> OCc1cccc(C(Br)C(Br)CBr)c1: -104
OCc1cccc(C=CCBr)c1 + methane (C) -> methanol (CO) + Cc1cccc(C=CCBr)c1: 19